## Bond dissociation enthalpies, calculated (gas phase, 298.15 K, some bonds left out, from a machine-learned potential, ±2 kJ/mol)

### O=P(O)(O)CCCCc1ccccc1

bond,radicals formed,bond dissociation enthalpy (kJ/mol)
O-P,O=[P](O)CCCCc1ccccc1 + [OH],508.4
O-H,[O]P(=O)(O)CCCCc1ccccc1 + [H],481.1
C-H,O=P(O)(O)CCCCc1cc[c]cc1 + [H],471.5
C-H,O=P(O)(O)CCCCc1[c]cccc1 + [H],470.9
C-H,O=P(O)(O)CCCCc1c[c]ccc1 + [H],469.9
C-C,[CH2]CCCP(=O)(O)O + [c]1ccccc1,431.9
C-H,O=P(O)(O)CC[CH]Cc1ccccc1 + [H],414.4
C-H,O=P(O)(O)[CH]CCCc1ccccc1 + [H],405.0
C-H,O=P(O)(O)C[CH]CCc1ccccc1 + [H],396.7
C-P,O=[P](O)O + [CH2]CCCc1ccccc1,388.1
C-C,[CH2]P(=O)(O)O + [CH2]CCc1ccccc1,378.9
C-C,[CH2]CP(=O)(O)O + [CH2]Cc1ccccc1,376.4
C-H,O=P(O)(O)CCC[CH]c1ccccc1 + [H],369.1
C-C,[CH2]CCP(=O)(O)O + [CH2]c1ccccc1,327.7

### CN(C)CC(Br)CN

bond,radicals formed,bond dissociation enthalpy (kJ/mol)
N-H,CN(C)CC(Br)C[NH] + [H],424.1
C-H,CN(C)C[C](Br)CN + [H],407.3
C-H,[CH2]N(C)CC(Br)CN + [H],389.9
C-H,CN(C)CC(Br)[CH]N + [H],370.0
C-N,[CH2]C(Br)CN(C)C + [NH2],356.4
C-C,CN(C)C[CH]Br + [CH2]N,349.0
C-C,[CH2]N(C)C + NC[CH]Br,340.8
C-N,[CH3] + C[N]CC(Br)CN,325.9
C-N,C[N]C + [CH2]C(Br)CN,323.5
C-Br,CN(C)C[CH]CN + [Br],303.1

### C#CC1CC(=O)NC1=O

bond,radicals formed,bond dissociation enthalpy (kJ/mol)
C-H,[C]#CC1CC(=O)NC1=O + [H],560.6
N-H,C#CC1CC(=O)[N]C1=O + [H],514.7
C-C,[C]#C + O=C1[CH]CC(=O)N1,484.6
C-H,C#CC1[CH]C(=O)NC1=O + [H],403.3
C-H,C#C[C]1CC(=O)NC1=O + [H],345.8